Geometry and vibrations, calculated (isolated molecules, Å, at the energy minimum)

**CSc1cccc(/C=C\C(F)(F)F)c1, C10H9F3S**

23
CSc1cccc(/C=C\C(F)(F)F)c1 C10H9F3S
F 2.43 -0.37 0.48
H 1.03 2.61 0.84
H 0.23 4.19 0.79
C 0.45 -1.77 -1.22
C -0.49 -1.11 -0.30
S -1.34 2.54 1.30
C 2.62 -0.49 -0.84
C 0.15 3.15 0.50
C -0.42 0.26 0.00
H 0.34 0.86 -0.46
H -3.21 -1.90 1.56
C -1.34 0.84 0.87
H 2.25 -2.11 -2.22
H 0.07 3.09 -0.58
C 1.74 -1.51 -1.48
H -1.58 -2.93 0.01
F 2.47 0.73 -1.37
C -2.43 -1.30 1.12
H 0.03 -2.60 -1.76
F 3.91 -0.83 -1.02
C -1.51 -1.88 0.25
H -3.07 0.50 2.10
C -2.35 0.05 1.43

Harmonic vibrations (cm^-1): 24, 50, 60, 67, 129, 170, 182, 232, 257, 286, 318, 354, 418, 427, 472, 491, 521, 561, 586, 629, 690, 701, 749, 750, 758, 809, 832, 902, 910, 928, 975, 991, 993, 999, 1014, 1112, 1130, 1161, 1169, 1192, 1216, 1255, 1304, 1321, 1351, 1367, 1452, 1462, 1478, 1493, 1515, 1618, 1638, 1702, 3047, 3138, 3150, 3155, 3180, 3187, 3205, 3208, 3249
Zero-point energy: 440.8 kJ/mol
Entropy at 298.15 K (vibrations below 60 cm^-1 counted as 60): 483.2 J/(mol K)
Rotational constants (GHz): 0.882, 0.430, 0.312

**NS(=O)(=O)[C@H]1CCCC[C@H]1CNc1cnno1, C9H16N4O3S**

33
NS(=O)(=O)[C@H]1CCCC[C@H]1CNc1cnno1 C9H16N4O3S
N 2.47 -0.66 -0.35
C -1.57 -1.19 -2.33
O 2.22 1.82 -0.75
H 0.54 -1.44 -2.76
H 0.11 0.97 -2.46
H -0.34 -0.80 0.86
C -0.42 0.29 0.93
C 0.93 0.48 2.92
N 0.92 -0.35 4.94
S 2.03 0.55 -1.37
O 1.89 1.09 3.59
C -0.09 -1.10 -1.94
C 0.27 0.34 -1.58
H -2.70 1.23 -0.12
H -1.83 -2.22 -2.54
H 0.11 -1.75 -1.09
C -0.59 0.92 -0.45
H -3.50 -0.64 -1.55
N 0.77 0.79 1.61
C -2.06 0.82 -0.90
C 0.30 -0.43 3.72
H -0.51 -1.10 3.53
C -2.46 -0.62 -1.24
H -0.34 1.98 -0.36
O 2.65 0.25 -2.62
H 1.15 1.67 1.29
H 3.29 -1.14 -0.70
H -2.39 -1.25 -0.34
H -2.19 1.44 -1.79
H -1.30 0.52 1.53
H -1.73 -0.62 -3.25
H 2.55 -0.35 0.61
N 1.83 0.49 4.96

Harmonic vibrations (cm^-1): 28, 40, 54, 97, 118, 150, 158, 171, 193, 226, 253, 293, 297, 322, 346, 360, 364, 407, 441, 476, 488, 502, 511, 561, 578, 634, 639, 663, 723, 733, 746, 771, 824, 852, 868, 919, 924, 933, 959, 980, 1005, 1035, 1050, 1066, 1090, 1102, 1109, 1126, 1136, 1150, 1177, 1179, 1232, 1250, 1267, 1291, 1294, 1317, 1322, 1338, 1360, 1370, 1376, 1385, 1392, 1396, 1405, 1436, 1464, 1492, 1496, 1502, 1512, 1529, 1536, 1563, 1640, 3003, 3025, 3029, 3030, 3033, 3051, 3057, 3068, 3082, 3085, 3090, 3109, 3304, 3526, 3582, 3649
Zero-point energy: 710.1 kJ/mol
Entropy at 298.15 K (vibrations below 60 cm^-1 counted as 60): 531.3 J/(mol K)
Rotational constants (GHz): 0.649, 0.286, 0.225